Enthalpies of homolysis (computed, isolated molecules, 298.15 K, ±0.02 eV)

NCC(O)Cc1ccccc1

| bond | radicals formed | enthalpy of homolysis (eV) |
| --- | --- | --- |
| C-N | [NH2] + [CH2]C(O)Cc1ccccc1 | 3.826 |
| C-C | [CH2]N + O[CH]Cc1ccccc1 | 3.543 |
| C-O | NC[CH]Cc1ccccc1 + [OH] | 4.307 |
| C-C | NC[CH]O + [CH2]c1ccccc1 | 3.212 |
| C-C | [CH2]C(O)CN + [c]1ccccc1 | 4.506 |
| N-H | [NH]CC(O)Cc1ccccc1 + [H] | 4.345 |
| C-H | N[CH]C(O)Cc1ccccc1 + [H] | 4.071 |
| C-H | NC[C](O)Cc1ccccc1 + [H] | 4.027 |
| O-H | NCC([O])Cc1ccccc1 + [H] | 4.657 |
| C-H | NCC(O)[CH]c1ccccc1 + [H] | 3.877 |
| C-H | NCC(O)Cc1[c]cccc1 + [H] | 4.875 |
| C-H | NCC(O)Cc1c[c]ccc1 + [H] | 4.877 |
| C-H | NCC(O)Cc1cc[c]cc1 + [H] | 4.895 |

CC(C)(C)c1ccc(CN)cn1

| bond | radicals formed | enthalpy of homolysis (eV) |
| --- | --- | --- |
| C-C | [CH3] + C[C](C)c1ccc(CN)cn1 | 3.306 |
| C-C | C[C](C)C + NCc1cc[c]nc1 | 4.158 |
| C-C | CC(C)(C)c1cc[c]cn1 + [CH2]N | 4.174 |
| C-N | [CH2]c1ccc(C(C)(C)C)nc1 + [NH2] | 3.181 |
| C-H | [CH2]C(C)(C)c1ccc(CN)cn1 + [H] | 4.433 |
| C-H | CC(C)(C)c1[c]cc(CN)cn1 + [H] | 4.831 |
| C-H | CC(C)(C)c1c[c]c(CN)cn1 + [H] | 4.840 |
| C-H | CC(C)(C)c1ccc([CH]N)cn1 + [H] | 3.481 |
| N-H | CC(C)(C)c1ccc(C[NH])cn1 + [H] | 4.343 |
| C-H | CC(C)(C)c1ccc(CN)[c]n1 + [H] | 4.597 |

C=C(C)c1ccncc1

| bond | radicals formed | enthalpy of homolysis (eV) |
| --- | --- | --- |
| C-C | C=[C]c1ccncc1 + [CH3] | 4.083 |
| C-C | C=[C]C + [c]1ccncc1 | 4.872 |
| C-H | [CH]=C(C)c1ccncc1 + [H] | 4.842 |
| C-H | [CH2]C(=C)c1ccncc1 + [H] | 3.832 |
| C-H | C=C(C)c1[c]cncc1 + [H] | 4.868 |
| C-H | C=C(C)c1c[c]ncc1 + [H] | 4.654 |